Tautomers (calculated, isolated molecules, 298.15 K, machine-learned potential, ±0.02 eV)

| tautomer A | tautomer B | ΔH (A to B) (eV) | ΔG (A to B) (eV) |
| --- | --- | --- | --- |
| CSCNc1cccc(C(N)=O)c1 | CSCNc1cccc(C(=N)O)c1 | 0.524 | 0.523 |